# Computed geometry and vibrations (gas phase, Å, at the energy minimum)

## N#Cc1ccc(S)nn1, C5H3N3S

Harmonic vibrations (cm^-1): 80, 141, 225, 281, 288, 369, 371, 454, 547, 560, 600, 661, 773, 814, 853, 917, 998, 1052, 1102, 1156, 1180, 1244, 1337, 1431, 1571, 1614, 2291, 2707, 3206, 3222
Zero-point energy: 1.986 eV
Entropy at 298.15 K (vibrations below 60 cm^-1 counted as 60): 365.6 J/(mol K)
Rotational constants (GHz): 5.821, 0.739, 0.656

12
N#Cc1ccc(S)nn1 C5H3N3S
N 0.9786 -3.7511 -0.2215
C 0.6757 -2.6346 -0.2439
C 0.3083 -1.2446 -0.1999
C 0.2856 -0.5598 1.0206
C -0.0735 0.7625 0.9848
C -0.3833 1.3033 -0.2707
S -0.8471 2.9842 -0.3946
N -0.3440 0.5964 -1.4034
N 0.0030 -0.6829 -1.3691
H 0.5418 -1.0654 1.9394
H -0.1190 1.3679 1.8780
H -1.0260 2.9242 -1.7196

## O=C(Nc1nnsn1)c1nccnc1CO, C7H6N6O2S

Harmonic vibrations (cm^-1): 31, 38, 57, 80, 106, 141, 198, 216, 242, 297, 323, 379, 413, 452, 468, 536, 548, 584, 627, 629, 687, 707, 717, 737, 755, 819, 838, 854, 885, 898, 928, 970, 998, 1052, 1086, 1092, 1120, 1169, 1194, 1221, 1249, 1278, 1298, 1336, 1396, 1433, 1440, 1484, 1496, 1545, 1580, 1591, 1609, 1763, 3040, 3132, 3186, 3203, 3556, 3771
Zero-point energy: 4.059 eV
Entropy at 298.15 K (vibrations below 60 cm^-1 counted as 60): 487.3 J/(mol K)
Rotational constants (GHz): 1.135, 0.248, 0.206

22
O=C(Nc1nnsn1)c1nccnc1CO C7H6N6O2S
O -1.1594 -1.2946 0.4657
C -0.1091 -0.7367 0.2234
N 1.1181 -1.3328 0.3253
C 1.3787 -2.6253 0.7155
N 2.7063 -2.9890 0.7425
N 2.8355 -4.2166 1.1198
S 1.3404 -4.8525 1.4180
N 0.4853 -3.5250 1.0570
C -0.0122 0.6925 -0.2401
N 1.2286 1.1524 -0.4186
C 1.3648 2.3993 -0.8532
C 0.2520 3.1831 -1.1283
N -0.9876 2.7330 -0.9560
C -1.1442 1.4850 -0.4993
C -2.5731 1.0356 -0.3004
O -2.8760 0.7591 1.0473
H 1.9148 -0.7514 0.1023
H 2.3700 2.7717 -0.9918
H 0.3606 4.1942 -1.4969
H -2.7768 0.1716 -0.9371
H -3.2028 1.8635 -0.6147
H -2.5138 -0.1170 1.2195

## C#C[C@]1(C)[C@H](N)[C@H](CC)C[C@H]([N+](=O)[O-])[C@H]1/N=C/c1ccccc1, C18H23N3O2

Harmonic vibrations (cm^-1): 20, 32, 32, 42, 78, 91, 94, 103, 115, 117, 152, 186, 194, 214, 221, 241, 250, 264, 276, 285, 294, 324, 342, 380, 399, 410, 410, 428, 439, 471, 502, 526, 559, 581, 615, 626, 643, 649, 655, 686, 704, 717, 747, 767, 792, 812, 849, 863, 869, 894, 921, 929, 935, 957, 964, 979, 995, 1003, 1012, 1017, 1039, 1045, 1046, 1063, 1086, 1099, 1116, 1124, 1136, 1163, 1172, 1174, 1191, 1196, 1204, 1228, 1251, 1267, 1287, 1302, 1315, 1328, 1336, 1344, 1353, 1360, 1374, 1385, 1392, 1402, 1409, 1416, 1421, 1422, 1431, 1486, 1492, 1499, 1504, 1509, 1510, 1516, 1531, 1611, 1629, 1652, 1658, 1698, 2162, 2980, 3028, 3031, 3033, 3036, 3042, 3051, 3055, 3068, 3104, 3108, 3118, 3127, 3135, 3152, 3174, 3184, 3195, 3205, 3211, 3457, 3502, 3586
Zero-point energy: 10.513 eV
Entropy at 298.15 K (vibrations below 60 cm^-1 counted as 60): 650.0 J/(mol K)
Rotational constants (GHz): 0.494, 0.148, 0.129

46
C#C[C@]1(C)[C@H](N)[C@H](CC)C[C@H]([N+](=O)[O-])[C@H]1/N=C/c1ccccc1 C18H23N3O2
C -1.9694 0.5243 2.5033
C -1.5252 0.6344 1.3870
C -0.9928 0.7646 0.0242
C -0.4210 2.1822 -0.1189
C -2.1498 0.5356 -0.9838
N -2.8200 -0.7262 -0.6807
C -1.6316 0.5061 -2.4270
C -2.7428 0.2794 -3.4533
C -3.8712 1.2998 -3.3845
C -0.5475 -0.5560 -2.5906
C 0.5828 -0.3265 -1.6011
N 1.5927 -1.4267 -1.7858
O 1.3398 -2.5194 -1.3017
O 2.5862 -1.1633 -2.4446
C 0.0927 -0.3293 -0.1622
N 1.2176 -0.0703 0.7118
C 1.4446 -0.9407 1.6126
C 2.5458 -0.8108 2.5736
C 3.4258 0.2742 2.5300
C 4.4560 0.3679 3.4522
C 4.6181 -0.6169 4.4264
C 3.7467 -1.6979 4.4737
C 2.7137 -1.7940 3.5474
H -2.3475 0.4381 3.4920
H 0.0077 2.3505 -1.1042
H 0.3577 2.3416 0.6217
H -1.2145 2.9111 0.0401
H -2.8152 1.4012 -0.8737
H -3.6384 -0.8375 -1.2638
H -3.1407 -0.7199 0.2798
H -1.1972 1.4882 -2.6373
H -3.1401 -0.7324 -3.3415
H -2.2891 0.3109 -4.4462
H -4.4242 1.2332 -2.4477
H -3.4831 2.3157 -3.4669
H -4.5810 1.1469 -4.1957
H -0.9753 -1.5429 -2.4092
H -0.1517 -0.5325 -3.6071
H 1.1417 0.5788 -1.8219
H -0.3739 -1.2983 0.0368
H 0.8214 -1.8360 1.7100
H 3.2864 1.0260 1.7665
H 5.1370 1.2064 3.4153
H 5.4234 -0.5401 5.1433
H 3.8716 -2.4638 5.2258
H 2.0336 -2.6358 3.5761

## C#C[C@]1(C)[C@H](N)[C@H](CC)C[C@@H]([N+](=O)[O-])[C@H]1/N=C/c1ccccc1, C18H23N3O2

Harmonic vibrations (cm^-1): 25, 32, 35, 49, 53, 77, 100, 104, 115, 130, 150, 170, 191, 221, 241, 252, 274, 282, 289, 298, 307, 321, 335, 357, 372, 379, 410, 435, 469, 505, 518, 542, 562, 580, 617, 625, 644, 657, 661, 697, 702, 705, 723, 767, 784, 796, 841, 856, 863, 882, 902, 936, 940, 947, 961, 986, 995, 996, 1011, 1017, 1018, 1040, 1046, 1062, 1075, 1098, 1100, 1121, 1128, 1161, 1170, 1174, 1186, 1191, 1206, 1238, 1252, 1270, 1286, 1306, 1327, 1329, 1329, 1343, 1351, 1359, 1369, 1373, 1394, 1402, 1407, 1417, 1417, 1424, 1430, 1486, 1494, 1496, 1498, 1505, 1511, 1516, 1532, 1603, 1629, 1652, 1665, 1694, 2160, 3014, 3022, 3032, 3037, 3042, 3052, 3056, 3080, 3090, 3097, 3114, 3116, 3121, 3131, 3135, 3175, 3185, 3196, 3205, 3211, 3456, 3498, 3590
Zero-point energy: 10.513 eV
Entropy at 298.15 K (vibrations below 60 cm^-1 counted as 60): 650.1 J/(mol K)
Rotational constants (GHz): 0.442, 0.156, 0.145

46
C#C[C@]1(C)[C@H](N)[C@H](CC)C[C@@H]([N+](=O)[O-])[C@H]1/N=C/c1ccccc1 C18H23N3O2
C -1.2371 0.3712 -3.9174
C -0.6810 0.0410 -2.8990
C 0.0617 -0.3444 -1.6924
C 1.5426 -0.4674 -2.0747
C -0.4500 -1.6958 -1.1111
N -0.3748 -2.8129 -2.0421
C -1.8549 -1.6281 -0.4856
C -3.0168 -1.6022 -1.4845
C -4.3525 -1.9359 -0.8298
C -1.9223 -0.4849 0.5322
C -1.5173 0.8193 -0.1179
N -1.6183 1.9794 0.8425
O -1.3459 3.0831 0.3876
O -1.9431 1.7617 1.9960
C -0.0818 0.7900 -0.6461
N 0.8199 0.5582 0.4644
C 1.5633 1.5370 0.7998
C 2.5060 1.4672 1.9212
C 3.2828 2.5863 2.2178
C 4.1822 2.5569 3.2778
C 4.3064 1.4059 4.0457
C 3.5310 0.2840 3.7535
C 2.6340 0.3119 2.6974
H -1.7397 0.6603 -4.8072
H 1.6666 -1.1579 -2.9059
H 1.9330 0.5020 -2.3837
H 2.1195 -0.8194 -1.2208
H 0.2355 -1.9189 -0.2902
H -0.7916 -2.5645 -2.9313
H 0.5873 -3.0590 -2.2276
H -1.9534 -2.5645 0.0703
H -3.0846 -0.6354 -1.9837
H -2.8232 -2.3386 -2.2651
H -4.6436 -1.1906 -0.0905
H -5.1468 -1.9835 -1.5733
H -4.3055 -2.9026 -0.3275
H -1.2450 -0.6838 1.3612
H -2.9231 -0.3949 0.9487
H -2.1787 1.0988 -0.9376
H 0.1249 1.7448 -1.1417
H 1.5271 2.4904 0.2603
H 3.1765 3.4816 1.6187
H 4.7801 3.4280 3.5040
H 5.0031 1.3805 4.8715
H 3.6275 -0.6088 4.3548
H 2.0204 -0.5459 2.4615